Bonds broken and formed, calculated (isolated molecules, 298.15 K, bond dissociation enthalpies in kJ/mol, from a machine-learned potential, ±2 kJ/mol)

O=[N+]([O-])c1cccc(C=CCCl)c1 + hydrogen chloride, Cl -> chlorine, ClCl + CC=Cc1cccc([N+](=O)[O-])c1
Broken: Cl-C in O=[N+]([O-])c1cccc(C=CCCl)c1 271.4, Cl-H in hydrogen chloride, Cl 431.1
Formed: Cl-Cl in chlorine, ClCl 242.0, C-H in CC=Cc1cccc([N+](=O)[O-])c1 348.7
ΔH = 702.5 - 590.7 = 111.8 kJ/mol

O=C(O)c1cc(Br)no1 + hydrogen fluoride, F -> O=C(O)c1cc(F)no1 + hydrogen bromide, Br
Broken: C-Br in O=C(O)c1cc(Br)no1 348.3, F-H in hydrogen fluoride, F 570.3
Formed: C-F in O=C(O)c1cc(F)no1 533.4, Br-H in hydrogen bromide, Br 364.7
ΔH = 918.6 - 898.1 = 20.5 kJ/mol